Computed tautomers (gas phase, 298.15 K, ±1.4 to 4 kJ/mol)

| tautomer A | tautomer B | ΔH (A to B) (kJ/mol) | ΔG (A to B) (kJ/mol) | B at equilibrium (%) |
| --- | --- | --- | --- | --- |
| NNc1ncc(S)c(CCBr)n1 | NN=C1N=C(CCBr)C(=S)CN1 | 113 | 116 | <1 |
| NNc1ncc(S)c(CCBr)n1 | NN=C1NCC(=S)C(=CCBr)N1 | 106 | 107 | <1 |
| NNc1ncc(S)c(CCBr)n1 | NNC1=NC=C(S)C(=CCBr)N1 | 61 | 61 | <1 |
| NNc1ncc(S)c(CCBr)n1 | NNC1=NC(CCBr)C(=S)C=N1 | 118 | 120 | <1 |
| NNc1ncc2ncncc2n1 | N=NC1=NC=C2NC=NC=C2N1 | 128 | 128 | <1 |
| NNc1ncc2ncncc2n1 | NN=c1nc2cncnc2c[nH]1 | 94 | 95 | <1 |
| NNc1ncc2ncncc2n1 | N=NC1=NC2=CNC=NC2=CN1 | 137 | 133 | <1 |
| NNc1ncc2ncncc2n1 | N=NC1=NC=C2N=CNC=C2N1 | 135 | 134 | <1 |
| NNc1ncccn1 | NN=c1nccc[nH]1 | 62 | 61 | <1 |
| NNc1ncn(C(=O)Nc2ccccc2)n1 | NN=c1ncn(C(O)=Nc2ccccc2)[nH]1 | 158 | 158 | <1 |
| NNc1ncn(C(=O)Nc2ccccc2)n1 | NNc1ncn(C(O)=Nc2ccccc2)n1 | 72 | 72 | <1 |
| NNc1ncn(C(=O)Nc2ccccc2)n1 | NN=c1ncn(C(=O)Nc2ccccc2)[nH]1 | 93 | 94 | <1 |
| NNc1ncoc1C(=O)CN1COCc2ccncc21 | NN=C1N=COC1=C(O)CN1COCc2ccncc21 | 20 | 23 | <1 |
| NNc1ncoc1C(=O)CN1COCc2ccncc21 | NN=C1N=COC1C(O)=CN1COCc2ccncc21 | 42 | 43 | <1 |
| NNc1ncoc1C(=O)CN1COCc2ccncc21 | NNc1ncoc1C(O)=CN1COCc2ccncc21 | 40 | 38 | <1 |
| NNc1ncoc1C(=O)CN1COCc2ccncc21 | NN=C1N=COC1C(=O)CN1COCc2ccncc21 | 19 | 19 | <1 |
| NNc1ncon1 | NN=c1nco[nH]1 | 76 | 76 | <1 |
| NNc1nn[nH]n1 | NNc1nnn[nH]1 | 3 | 4 | 19 |
| NNc1nn[nH]n1 | NN=c1[nH]nn[nH]1 | 40 | 38 | <1 |
| NNc1nn[nH]n1 | NN=c1nn[nH][nH]1 | 104 | 105 | <1 |
| NNc1nn[nH]n1 | N=NC1=NNNN1 | 192 | 193 | <1 |
| NNc1nnc(Cl)[nH]1 | NN=c1[nH]nc(Cl)[nH]1 | 18 | 17 | <1 |
| NNc1nnc(Cl)[nH]1 | NNc1n[nH]c(Cl)n1 | -30 | -29 | >99 |
| NNc1nnc(Cl)[nH]1 | NN=c1nc(Cl)[nH][nH]1 | 49 | 51 | <1 |
| NNc1nnc(Cl)[nH]1 | NNc1nc(Cl)n[nH]1 | -33 | -32 | >99 |
| NNc1nnc(O)o1 | NN=c1[nH]nc(O)o1 | 21 | 21 | <1 |
| NNc1nnc(O)o1 | NN=c1[nH][nH]c(=O)o1 | -20 | -20 | >99 |
| NNc1nnc(O)o1 | NNc1n[nH]c(=O)o1 | -62 | -64 | >99 |
| NNc1nnc[nH]1 | NN=c1nc[nH][nH]1 | 58 | 59 | <1 |
| NNc1nnc[nH]1 | NNc1ncn[nH]1 | -28 | -28 | >99 |
| NNc1nnc[nH]1 | NN=c1[nH]cn[nH]1 | 16 | 13 | <1 |
| NNc1nnc[nH]1 | NNc1nc[nH]n1 | -28 | -28 | >99 |
| NNc1nnccc1S | NN=C1NN=CCC1=S | 50 | 52 | <1 |
| NNc1nnccc1S | NN=c1[nH][nH]ccc1=S | 80 | 83 | <1 |
| NNc1nnccc1S | NNC1=NN=CCC1=S | 85 | 83 | <1 |
| NNc1nnccc1S | N=NC1=C(S)CC=NN1 | 71 | 72 | <1 |
| NNc1nnn(C=O)n1 | N=NC1=NNN(C=O)N1 | 172 | 174 | <1 |
| NNc1nnn(C=O)n1 | NN=c1nnn(C=O)[nH]1 | 87 | 86 | <1 |
| NNc1nnn(C=O)n1 | N=NC1=NN(C=O)NN1 | 188 | 188 | <1 |